# Heats of reaction (calculated, isolated molecules, 298.15 K, machine-learned potential, ±0.8 kcal/mol)

reaction: type | ΔH (kcal/mol) | ΔG (kcal/mol)
COC(=O)CNC(=O)OCC#N + O -> COC(=O)CN + N#CCOC(=O)O: hydrolysis of the C(=O)-N bond | 9.3 | 7.5
COC(=O)CNC(=O)OCC(=O)OC + ClCl -> COC(=O)CNC(=O)OC(Cl)C(=O)OC + Cl: chlorination of a saturated carbon | -25.1 | -24.5
COC(=O)CNC(=O)OCC(C)(C)C + C -> CCNC(=O)OCC(C)(C)C + COC=O: exchange of groups with methane | 8.5 | 5.7
COC(=O)CNC(=O)OCC(C)=O + ClCl -> COC(=O)C(Cl)NC(=O)OCC(C)=O + Cl: chlorination of a saturated carbon | -27.2 | -26.9
COC(=O)CNC(=O)OCC1CC1 + ClCl -> COC(=O)CNC(=O)OCC1CC1Cl + Cl: chlorination of a saturated carbon | -27.7 | -26.2
COC(=O)CNC(=O)OCC=O + O -> CO + O=CCOC(=O)NCC(=O)O: hydrolysis of the C(=O)-O bond | 5.0 | 3.6